# Conformers, computed (isolated molecules, atoms numbered as in the SMILES, hydrogens last, ±0.4 kJ/mol)

## Cc1ccc2ccc(C(C)C)nc2c1

conformer	shape	ΔE (kJ/mol)
1	C7-C8-C9-C10 -121°	0.00
2	C7-C8-C9-C10 -62°	1.69

## CC(C)(C)[C@H]1C[C@H](Cc2ccccc2)CCO1

conformer	shape	ΔE (kJ/mol)
1	C1-C2-C5-C6 59°; C6-C7-C8-C9 55°; C7-C8-C9-C10 71°; C2 on C5 equatorial; C8 on C7 axial	0.00
2	C1-C2-C5-C6 178°; C6-C7-C8-C9 173°; C7-C8-C9-C10 -71°; C2 on C5 equatorial; C8 on C7 axial	1.72
3	C1-C2-C5-C6 -177°; C6-C7-C8-C9 62°; C7-C8-C9-C10 -109°	14.55
4	C1-C2-C5-C6 -67°; C6-C7-C8-C9 174°; C7-C8-C9-C10 -74°	14.68
5	C1-C2-C5-C6 -67°; C6-C7-C8-C9 59°; C7-C8-C9-C10 -104°	14.79